## Calculated electron affinities of radicals (gas phase, 298.15 K, ±0.02 eV)

radical	anion	electron affinity (eV)
[CH2]C(=O)C=CC=N	[CH2-]C(=O)C=CC=N	2.403
CC#CN=CC=C[CH]C(=O)O	CC#CN=CC=C[CH-]C(=O)O	2.528
[CH2]C(=O)C=CC=NC#N	[CH2-]C(=O)C=CC=NC#N	2.952
CC#CN=CC=CCC([O])=O	CC#CN=CC=CCC(=O)[O-]	3.848